Reaction thermochemistry, calculated (isolated molecules, 298.15 K, from a machine-learned potential, ±0.7 kcal/mol)

reaction	type	ΔH (kcal/mol)	ΔG (kcal/mol)	log10 K
C#CCC(=O)C=CN(C)C + Cl -> C#CCC(=O)CC(Cl)N(C)C	addition of hydrogen chloride to the C=C bond	-9.5	2.5	-1.8
C#CCC(=O)C=CN(C)C + ClCl -> C#CC(Cl)C(=O)C=CN(C)C + Cl	chlorination of a saturated carbon	-25.0	-24.1	17.6
C#CCC(=O)C=CN(C)C + C -> C#CC + CC(=O)C=CN(C)C	exchange of groups with methane	1.1	-0.2	0.1
C#CCC(=O)C=CN(C)C + ClCl -> C#CCC(=O)C=CN(C)CCl + Cl	chlorination of a saturated carbon	-31.2	-29.8	21.9
C#CCC(=O)C=CS(C)=O + C=CC=C -> C#CCC(=O)C1CC=CCC1S(C)=O	Diels-Alder reaction with 1,3-butadiene	-42.5	-26.7	19.6
C#CCC(=O)C=CS(C)=O + [H][H] -> C#CCC(O)C=CS(C)=O	hydrogenation of the C=O bond	-16.4	-6.4	4.7
C#CCC(=O)C=CS(C)=O + Br -> C#CCC(=O)CC(Br)S(C)=O	addition of hydrogen bromide to the C=C bond	-17.1	-5.9	4.4
C#CCC(=O)C=CS(C)=O + O -> C#CCC(O)(O)C=CS(C)=O	hydration of the carbonyl group	-6.3	5.6	-4.1
C#CCC(=O)C=Cc1ccc([N+](=O)[O-])cc1 + CO -> C#CCC(O)(C=Cc1ccc([N+](=O)[O-])cc1)OC	addition of methanol to the carbonyl group	-8.0	5.7	-4.2
C#CCC(=O)C=Cc1ccc([N+](=O)[O-])cc1 + ClCl -> C#CCC(=O)C=Cc1ccc([N+](=O)[O-])cc1Cl + Cl	chlorination of the aromatic ring	-26.7	-25.5	18.7
C#CCC(=O)C=Cc1ccc([N+](=O)[O-])cc1 + C -> C#CC + CC(=O)C=Cc1ccc([N+](=O)[O-])cc1	exchange of groups with methane	0.3	-1.1	0.8
C#CCC(=O)C=Cc1ccc([N+](=O)[O-])cc1 + O[N+](=O)[O-] -> C#CCC(=O)C=Cc1ccc([N+](=O)[O-])cc1[N+](=O)[O-] + O	nitration of the aromatic ring with nitric acid	-23.2	-21.0	15.4
C#CCC=CC(=O)CC(=O)OC + Cl -> C#CCCC(Cl)C(=O)CC(=O)OC	addition of hydrogen chloride to the C=C bond	-12.9	-2.1	1.5
C#CCC=CC(=O)CC(=O)OC + C -> C#CCC=CC + COC(=O)CC=O	exchange of groups with methane	10.7	7.4	-5.4
C#CCC=CC(=O)CC(=O)OC + O -> C#CCC=CC(O)(O)CC(=O)OC	hydration of the carbonyl group	-6.8	5.1	-3.7
C#CCC=CC(=O)CC(=O)OC + C=CC=C -> C#CCC1CC=CCC1C(=O)CC(=O)OC	Diels-Alder reaction with 1,3-butadiene	-38.4	-23.5	17.2
C#CCC=CC(=O)CC(C)=O + C=CC=C -> C#CCC1CC=CCC1C(=O)CC(C)=O	Diels-Alder reaction with 1,3-butadiene	-38.4	-23.7	17.4
C#CCC=CC(=O)CC(C)=O + NO -> C#CCC=CC(CC(C)=O)=NO + O	oxime formation	-12.6	-11.0	8.1
C#CCC=CC(=O)CC(C)=O + [H][H] -> C#CCC=CC(O)CC(C)=O	hydrogenation of the C=O bond	-15.1	-6.6	4.8
C#CCC=CC(=O)CC(C)=O + [H][H] -> C#CCCCC(=O)CC(C)=O	hydrogenation of the C=C bond	-28.0	-19.6	14.3
C#CCC=CC(=O)CC=C + C -> C#CCC=CC=O + C=CCC	exchange of groups with methane	7.9	6.0	-4.4
C#CCC=CC(=O)CC=C + BrBr -> C#CCC(Br)C(Br)C(=O)CC=C	addition of bromine to the C=C bond	-25.8	-13.6	10.0
C#CCC=CC(=O)CC=C + Br -> C#CCC(Br)CC(=O)CC=C	addition of hydrogen bromide to the C=C bond	-16.3	-5.1	3.7
C#CCC=CC(=O)CC=C + Cl -> C#CCC=CC(=O)CC(C)Cl	addition of hydrogen chloride to the C=C bond	-17.2	-5.9	4.3